Calculated tautomeric equilibria (gas phase, 298.15 K, machine-learned potential, ±0.5 kcal/mol):

tautomer A	tautomer B	ΔH (A to B) (kcal/mol)	ΔG (A to B) (kcal/mol)	B at equilibrium (%)
CC=C1N=C(C(F)(F)F)C=CN1	CCc1nccc(C(F)(F)F)n1	-22.2	-21.6	>99
CC=C1N=CC=C(C(F)(F)F)N1	CCc1nccc(C(F)(F)F)n1	-23.3	-22.5	>99
C=C(O)OC1CCC(Cl)C1	CC(=O)OC1CCC(Cl)C1	-25.8	-26.6	>99